**Computed electron affinities of radicals (gas phase, 298.15 K, ±0.4 kcal/mol)**

radical: anion; electron affinity (kcal/mol)
CN(CC[NH])C(=O)CF: CN(CC[NH-])C(=O)CF; 32.1
CN(CCN)C(=O)[CH]F: CN(CCN)C(=O)[CH-]F; 36.4
CC(C)(C)CC[O]: CC(C)(C)CC[O-]; 44.5
[CH2]C(=O)NC[N+](=O)[O-]: [CH2-]C(=O)NC[N+](=O)[O-]; 49.7
[S]c1cccs1: [S-]c1cccs1; 52.7
COCSC[S]: COCSC[S-]; 55.0
BrC1=CN=C[N]1: Brc1cnc[n-]1; 68.2
CC(=O)[N]C[N+](=O)[O-]: CC(=O)[N-]C[N+](=O)[O-]; 79.7